# Reaction enthalpies from bond strengths (computed, gas phase, 298.15 K, bond dissociation enthalpies in kJ/mol, ±2 kJ/mol)

Nc1cc(Br)cc(C=O)c1 + hydrogen bromide, Br -> bromine, BrBr + Nc1cccc(C=O)c1
Broken: Br-C in Nc1cc(Br)cc(C=O)c1 340, Br-H in hydrogen bromide, Br 365
Formed: Br-Br in bromine, BrBr 192, C-H in Nc1cccc(C=O)c1 472
ΔH = 705 - 664 = 41 kJ/mol

Nc1cc(C2CC2)cc(C(F)(F)F)c1 + chlorine, ClCl -> Nc1cc(C2CC2)cc(C(F)(F)F)c1Cl + hydrogen chloride, Cl
Broken: C-H in Nc1cc(C2CC2)cc(C(F)(F)F)c1 482, Cl-Cl in chlorine, ClCl 242
Formed: C-Cl in Nc1cc(C2CC2)cc(C(F)(F)F)c1Cl 407, H-Cl in hydrogen chloride, Cl 431
ΔH = 724 - 838 = -114 kJ/mol

Nc1cc(S)cc(C(F)(F)F)c1 + hydrogen chloride, Cl -> Nc1cc(S)c(Cl)c(C(F)(F)F)c1 + hydrogen, [H][H]
Broken: C-H in Nc1cc(S)cc(C(F)(F)F)c1 482, Cl-H in hydrogen chloride, Cl 431
Formed: C-Cl in Nc1cc(S)c(Cl)c(C(F)(F)F)c1 400, H-H in hydrogen, [H][H] 435
ΔH = 913 - 835 = 78 kJ/mol

O=C(O)c1cc(Br)cc(CO)c1 + chloromethane, CCl -> COC(=O)c1cc(Br)cc(CO)c1 + hydrogen chloride, Cl
Broken: O-H in O=C(O)c1cc(Br)cc(CO)c1 461, C-Cl in chloromethane, CCl 350
Formed: O-C in COC(=O)c1cc(Br)cc(CO)c1 370, H-Cl in hydrogen chloride, Cl 431
ΔH = 811 - 801 = 10 kJ/mol

O=Cc1cc(F)cc(C(F)(F)F)c1 + ammonia, N -> NF + O=Cc1cccc(C(F)(F)F)c1
Broken: F-C in O=Cc1cc(F)cc(C(F)(F)F)c1 527, N-H in ammonia, N 449
Formed: F-N in NF 292, C-H in O=Cc1cccc(C(F)(F)F)c1 475
ΔH = 976 - 767 = 209 kJ/mol